Bond strengths of CC1=NNCC1, computed (isolated molecules, 298.15 K, machine-learned potential, ±1.8 kJ/mol)

bond: radicals formed | bond dissociation enthalpy (kJ/mol)
C-C: methyl radical, [CH3] + [C]1=NNCC1 | 441
C-H: [CH2]C1=NNCC1 + hydrogen atom, [H] | 358
N-H: CC1=N[N]CC1 + hydrogen atom, [H] | 359
C-H: CC1=NN[CH]C1 + hydrogen atom, [H] | 376
C-H: CC1=NNC[CH]1 + hydrogen atom, [H] | 344